Tautomeric equilibria (computed, isolated molecules, 298.15 K, machine-learned potential, ±3 kJ/mol):

| tautomer A | tautomer B | ΔH (A to B) (kJ/mol) | ΔG (A to B) (kJ/mol) | B at equilibrium (%) |
| --- | --- | --- | --- | --- |
| CC(=O)c1cc2cccc(CO)c2[nH]1 | CC(=O)C1C=c2cccc(CO)c2=N1 | 135 | 136 | <1 |
| CC(=O)c1cc2cccc(CO)c2[nH]1 | C=C(O)C1C=c2cccc(CO)c2=N1 | 187 | 190 | <1 |
| CC(=O)c1cc2cccc(CO)c2[nH]1 | CC(O)=C1C=c2cccc(CO)c2=N1 | 93 | 97 | <1 |
| CC(=O)c1cc2cccc(CO)c2[nH]1 | C=C(O)c1cc2cccc(CO)c2[nH]1 | 59 | 62 | <1 |